# Electron affinities of radicals, computed (gas phase, 298.15 K, machine-learned potential, ±3 kJ/mol)

radical: anion | electron affinity (kJ/mol)
[CH2]C(=O)OC(N)(N)C1Cc2cn[nH]c2C(Cl)C1(O)C(=O)O: [CH2-]C(=O)OC(N)(N)C1Cc2cn[nH]c2C(Cl)C1(O)C(=O)O | 253.5
CC(=O)OC(N)(N)C1CC2=C([N]N=C2)C(Cl)C1(O)C(=O)O: CC(=O)OC(N)(N)C1Cc2cn[n-]c2C(Cl)C1(O)C(=O)O | 324.6
CC(=O)OC(N)(N)C1Cc2cn[nH]c2C(Cl)C1([O])C(=O)O: CC(=O)OC(N)(N)C1Cc2cn[nH]c2C(Cl)C1([O-])C(=O)O | 401.7
CC(=O)OC(N)(N)C1Cc2cn[nH]c2C(Cl)C1(O)C([O])=O: CC(=O)OC(N)(N)C1Cc2cn[nH]c2C(Cl)C1(O)C(=O)[O-] | 416.5
[CH2]S(=O)(=O)c1cncc(C#N)c1: [CH2-]S(=O)(=O)c1cncc(C#N)c1 | 290.0
[C]#Cc1cc(C(C)(C)C)cc(C(F)(F)F)c1: [C-]#Cc1cc(C(C)(C)C)cc(C(F)(F)F)c1 | 334.9
NCC1CCC[C]1C(=O)O: NCC1CCC[C-]1C(=O)O | 157.9
NCC1CCCC1C([O])=O: NCC1CCCC1C(=O)[O-] | 346.9
[CH2]C(=O)c1ccc2nc(-c3ccccc3)[nH]c2c1: [CH2-]C(=O)c1ccc2nc(-c3ccccc3)[nH]c2c1 | 206.3
CC(=O)c1ccc2c(c1)[N]C(c1ccccc1)=N2: CC(=O)c1ccc2nc(-c3ccccc3)[n-]c2c1 | 342.1
[CH2]S(=O)(=O)c1nnn[nH]1: [CH2-]S(=O)(=O)c1nnn[nH]1 | 312.1
CS(=O)(=O)C1=NN=N[N]1: CS(=O)(=O)c1nnn[n-]1 | 480.5